Calculated acidities (gas phase, 298.15 K, machine-learned potential, ±1.9 kJ/mol):

**CCOC(=O)CO**

ion formed: atom | deprotonation enthalpy (kJ/mol)
CCOC(=O)C[O-]: O | 1546
CCOC(=O)[CH-]O: C | 1555

**C=C(OC(C)=O)C1CO1**

C=C(OC([CH2-])=O)C1CO1: C | 1516

**CC(=O)C1CC(S)CO1**

CC(=O)C1CC([S-])CO1: S | 1425
[CH2-]C(=O)C1CC(S)CO1: C | 1500
CC(=O)[C-]1CC(S)CO1: C | 1522

**SN1CCOCC1**

[S-]N1CCOCC1: S | 1467

**CCCC(N)CCN**

CCCC(N)CC[NH-]: N | 1623
CCCC([NH-])CCN: N | 1627